Calculated conformers (gas phase, atoms numbered as in the SMILES, hydrogens last, ±0.1 kcal/mol)

C[C@H](C(=O)O)[C@H]1CO1

conformer: shape | ΔE (kcal/mol)
1: C1-C2-C3-O4 -110°; C2-C3-O5-H13 -178°; C1-C2-C6-C7 -141° | 0.00
2: C1-C2-C3-O4 -25°; C2-C3-O5-H13 178°; C1-C2-C6-C7 -145° | 0.04
3: C1-C2-C3-O4 -47°; C2-C3-O5-H13 178°; C1-C2-C6-C7 85° | 0.44
4: C1-C2-C3-O4 12°; C2-C3-O5-H13 12°; C1-C2-C6-C7 99°; hydrogen bond O5-H···O8 1.81 Å | 0.74
5: C1-C2-C3-O4 -1°; C2-C3-O5-H13 179°; C1-C2-C6-C7 -18° | 0.87

C[C@H](C(=O)O)[C@@H]1CO1

1: C1-C2-C3-O4 -89°; C2-C3-O5-H13 -178°; C1-C2-C6-C7 -92° | 0.00
2: C1-C2-C3-O4 -14°; C2-C3-O5-H13 178°; C1-C2-C6-C7 28° | 0.26
3: C1-C2-C3-O4 -111°; C2-C3-O5-H13 -178°; C1-C2-C6-C7 22° | 0.41
4: C1-C2-C3-O4 6°; C2-C3-O5-H13 6°; C1-C2-C6-C7 -102°; hydrogen bond O5-H···O8 1.92 Å | 0.56
5: C1-C2-C3-O4 -117°; C2-C3-O5-H13 -179°; C1-C2-C6-C7 136° | 2.66

C[C@H](C(=O)O)[S@](C)=O

1: C1-C2-C3-O4 100°; C2-C3-O5-H13 -10°; C1-C2-S6-C7 179°; hydrogen bond O5-H···O8 1.72 Å | 0.00
2: C1-C2-C3-O4 13°; C2-C3-O5-H13 11°; C1-C2-S6-C7 -70°; hydrogen bond O5-H···O8 1.74 Å | 2.02
3: C1-C2-C3-O4 -35°; C2-C3-O5-H13 178°; C1-C2-S6-C7 56° | 2.61
4: C1-C2-C3-O4 -27°; C2-C3-O5-H13 178°; C1-C2-S6-C7 59° | 2.61
5: C1-C2-C3-O4 157°; C2-C3-O5-H13 -176°; C1-C2-S6-C7 -174° | 3.21

C[C@H](C(=O)O)[S@@](C)=O

1: C1-C2-C3-O4 10°; C2-C3-O5-H13 11°; C1-C2-S6-C7 71°; hydrogen bond O5-H···O8 1.72 Å | 0.00
2: C1-C2-C3-O4 153°; C2-C3-O5-H13 -178°; C1-C2-S6-C7 -161° | 3.29
3: C1-C2-C3-O4 -41°; C2-C3-O5-H13 176°; C1-C2-S6-C7 59° | 3.38
4: C1-C2-C3-O4 99°; C2-C3-O5-H13 -10°; C1-C2-S6-C7 -53°; hydrogen bond O5-H···O8 1.79 Å | 3.74
5: C1-C2-C3-O4 -4°; C2-C3-O5-H13 178°; C1-C2-S6-C7 -62° | 4.68